Computed forces (±9 meV/Å), one bond to hydrogen stretched or pressed. Atoms in the order of the SMILES, hydrogens last

molecule	bond	relaxed length (Å)	length (Å)	force on H, away from its neighbour (meV/Å)	energy above the relaxed shape (meV)
CO/C=C/C=C/C=C/CO	C4–H15	1.081	0.995	3897	155
CC(C)(C)c1ncccc1-c1ccncc1	C4–H24	1.091	1.417	-4467	991
COCCNC(=O)CNC(C)=O	C1–H14	1.096	1.314	-3759	510
CC(=O)N[C@H]1C=C1CN	C8–H16	1.090	0.960	6332	364
COc1ccc([C@H](CN)CO)cc1	C13–H28	1.079	0.994	3927	155
O=C(CCC(=O)[C@H]1CO1)c1ccncc1	C11–H23	1.080	0.951	6722	383